Acidities, calculated (isolated molecules, 298.15 K, ±0.5 kcal/mol)

CC(=O)c1cc(C#N)n[nH]1:

ion formed,atom,deprotonation enthalpy (kcal/mol)
CC(=O)c1cc(C#N)n[n-]1,N,324.8
[CH2-]C(=O)c1cc(C#N)n[nH]1,C,343.3

CC(=O)c1cc(C(C)=O)[nH]n1:

ion formed,atom,deprotonation enthalpy (kcal/mol)
CC(=O)c1cc(C(C)=O)[n-]n1,N,332.1
[CH2-]C(=O)c1cc(C(C)=O)n[nH]1,C,349.1
[CH2-]C(=O)c1cc(C(C)=O)[nH]n1,C,361.3

CC(=O)c1cc(CN)n[nH]1:

ion formed,atom,deprotonation enthalpy (kcal/mol)
CC(=O)c1cc(CN)n[n-]1,N,339.5
[CH2-]C(=O)c1cc(CN)n[nH]1,C,353.7
CC(=O)c1cc(C[NH-])n[nH]1,N,387.2

CC(=O)c1cc(N)[nH]n1:

ion formed,atom,deprotonation enthalpy (kcal/mol)
[CH2-]C(=O)c1cc(N)[nH]n1,C,369.3

CC(=O)c1cc(O)[nH]n1:

ion formed,atom,deprotonation enthalpy (kcal/mol)
[CH2-]C(=O)c1cc(O)[nH]n1,C,368.0

CC(=O)c1cc(S(C)=O)n[nH]1:

ion formed,atom,deprotonation enthalpy (kcal/mol)
CC(=O)c1cc(S(C)=O)n[n-]1,N,330.4
[CH2-]C(=O)c1cc(S(C)=O)n[nH]1,C,348.1
[CH2-]S(=O)c1cc(C(C)=O)[nH]n1,C,369.7

CC(C)(C)c1cc(-c2ccccc2)n[nH]1:

ion formed,atom,deprotonation enthalpy (kcal/mol)
CC(C)(C)c1cc(-c2ccccc2)n[n-]1,N,345.6

CC(C)(C)c1cc(C=O)[nH]n1:

ion formed,atom,deprotonation enthalpy (kcal/mol)
CC(C)(C)c1cc(C=O)[n-]n1,N,338.7